## Computed geometry and vibrations of O=C(/C=C(\O)c1ccco1)CO, C8H8O4 (gas phase, Å, at the energy minimum)

Frequencies (harmonic, cm-1): 53, 78, 102, 114, 133, 214, 240, 304, 362, 398, 420, 502, 560, 603, 629, 693, 729, 765, 799, 801, 850, 894, 898, 900, 944, 966, 1023, 1030, 1096, 1116, 1119, 1181, 1200, 1258, 1263, 1302, 1328, 1406, 1423, 1462, 1476, 1497, 1522, 1596, 1658, 1700, 3013, 3044, 3232, 3266, 3275, 3280, 3294, 3723
Zero-point energy: 399 kJ/mol
Entropy at 298.15 K (vibrations below 60 cm^-1 counted as 60): 431.2 J/(mol K)
Rotational constants (GHz): 2.983, 0.424, 0.372

20
C8H8O4
C 1.390 0.651 1.501
H -0.112 2.128 0.710
H 0.858 -1.136 0.359
H 2.098 -0.900 2.770
O 3.149 0.831 3.131
C -2.231 0.243 -1.901
O 1.172 1.846 1.753
C -1.190 -0.184 -1.133
H 2.694 1.678 3.035
H -1.702 -2.915 -2.657
C -1.791 -1.893 -2.339
H -2.650 1.232 -1.892
H 3.223 -0.422 1.500
H -3.412 -0.925 -3.417
C -0.384 0.500 -0.146
O -0.910 -1.491 -1.390
C 2.514 -0.037 2.240
C -2.623 -0.879 -2.689
C 0.631 -0.099 0.542
O -0.726 1.771 0.023